# Vibrations, computed (gas phase, harmonic)

## C[C@@]1(NC(=O)c2ccco2)CC[C@@H]2NC[C@@H](NN)[C@@H]2[C@H](Cl)C1, C15H23ClN4O2

Harmonic vibrations (cm^-1): 25, 40, 46, 65, 71, 94, 100, 141, 166, 176, 182, 194, 202, 215, 237, 264, 274, 305, 312, 322, 337, 348, 384, 416, 431, 447, 464, 481, 499, 558, 564, 604, 605, 618, 626, 680, 727, 756, 771, 801, 814, 842, 852, 861, 869, 894, 898, 898, 908, 929, 940, 950, 954, 976, 989, 1008, 1025, 1039, 1056, 1082, 1086, 1102, 1109, 1131, 1142, 1167, 1170, 1174, 1181, 1190, 1204, 1211, 1231, 1253, 1258, 1259, 1272, 1291, 1299, 1309, 1321, 1328, 1339, 1349, 1368, 1376, 1394, 1400, 1400, 1409, 1418, 1421, 1423, 1446, 1484, 1489, 1496, 1499, 1519, 1522, 1524, 1525, 1565, 1642, 1677, 1729, 2944, 2954, 2968, 3031, 3037, 3043, 3057, 3063, 3071, 3089, 3093, 3114, 3115, 3126, 3145, 3265, 3281, 3293, 3416, 3526, 3527, 3562, 3622
Zero-point energy: 1009.5 kJ/mol
Entropy at 298.15 K (vibrations below 60 cm^-1 counted as 60): 620.6 J/(mol K)
Rotational constants (GHz): 0.471, 0.126, 0.123

## C[C@@]1(NC(=O)c2ccco2)CC[C@@H]2NC[C@H](NN)[C@@H]2[C@@H](Cl)C1, C15H23ClN4O2

Harmonic vibrations (cm^-1): 22, 32, 44, 58, 69, 113, 122, 130, 153, 168, 186, 203, 215, 242, 249, 256, 262, 274, 288, 296, 326, 370, 397, 409, 456, 468, 484, 494, 501, 510, 524, 581, 604, 626, 667, 722, 755, 756, 770, 804, 813, 827, 848, 852, 862, 873, 891, 898, 898, 914, 943, 954, 965, 984, 997, 1011, 1025, 1046, 1061, 1070, 1083, 1102, 1116, 1127, 1132, 1140, 1164, 1166, 1170, 1186, 1203, 1207, 1225, 1241, 1255, 1258, 1288, 1293, 1300, 1308, 1322, 1332, 1336, 1337, 1354, 1360, 1376, 1399, 1403, 1409, 1412, 1417, 1418, 1471, 1483, 1492, 1498, 1499, 1504, 1510, 1514, 1524, 1566, 1642, 1668, 1733, 2972, 3025, 3036, 3037, 3042, 3044, 3056, 3070, 3090, 3092, 3113, 3116, 3126, 3139, 3141, 3264, 3280, 3292, 3442, 3472, 3504, 3579, 3619
Zero-point energy: 1009.8 kJ/mol
Entropy at 298.15 K (vibrations below 60 cm^-1 counted as 60): 618.4 J/(mol K)
Rotational constants (GHz): 0.349, 0.177, 0.158

## C[C@@]1(NC(=O)c2ccco2)CC[C@@H]2NC[C@H](NN)[C@@H]2[C@H](Cl)C1, C15H23ClN4O2

Harmonic vibrations (cm^-1): 25, 38, 49, 64, 79, 106, 131, 141, 161, 171, 182, 196, 200, 227, 241, 249, 285, 299, 306, 328, 337, 371, 391, 395, 433, 439, 452, 469, 498, 556, 573, 604, 617, 627, 663, 718, 745, 756, 766, 771, 801, 826, 845, 852, 852, 895, 898, 899, 910, 914, 946, 953, 968, 976, 981, 997, 1015, 1020, 1026, 1044, 1068, 1102, 1115, 1125, 1146, 1162, 1169, 1177, 1188, 1194, 1206, 1216, 1239, 1256, 1260, 1263, 1292, 1299, 1310, 1313, 1321, 1337, 1344, 1356, 1366, 1384, 1394, 1397, 1403, 1412, 1417, 1419, 1432, 1479, 1484, 1490, 1496, 1499, 1503, 1520, 1523, 1529, 1564, 1642, 1701, 1727, 2986, 3016, 3031, 3041, 3045, 3047, 3049, 3053, 3087, 3094, 3099, 3105, 3117, 3124, 3148, 3264, 3280, 3293, 3425, 3499, 3528, 3554, 3620
Zero-point energy: 1011.0 kJ/mol
Entropy at 298.15 K (vibrations below 60 cm^-1 counted as 60): 616.2 J/(mol K)
Rotational constants (GHz): 0.431, 0.144, 0.138

## CO/C=C\n1cc(C#N)nn1, C6H6N4O

Harmonic vibrations (cm^-1): 33, 69, 91, 118, 170, 174, 229, 300, 350, 480, 535, 539, 551, 666, 690, 714, 741, 814, 840, 902, 993, 1038, 1063, 1127, 1153, 1185, 1201, 1248, 1284, 1306, 1342, 1427, 1488, 1504, 1507, 1513, 1568, 1748, 2298, 3039, 3115, 3173, 3190, 3268, 3322
Zero-point energy: 323.6 kJ/mol
Entropy at 298.15 K (vibrations below 60 cm^-1 counted as 60): 422.4 J/(mol K)
Rotational constants (GHz): 2.244, 0.621, 0.488

## CC(=O)Nc1ccc2nc(Br)[nH]c2c1, C9H8BrN3O

Harmonic vibrations (cm^-1): 46, 53, 60, 100, 104, 200, 210, 255, 273, 334, 365, 381, 431, 447, 480, 520, 535, 606, 633, 644, 667, 674, 767, 804, 817, 857, 890, 954, 966, 971, 975, 1024, 1057, 1145, 1157, 1202, 1240, 1268, 1303, 1318, 1373, 1405, 1417, 1470, 1479, 1498, 1513, 1549, 1566, 1642, 1678, 1756, 3053, 3128, 3165, 3169, 3215, 3252, 3642, 3674
Zero-point energy: 426.9 kJ/mol
Entropy at 298.15 K (vibrations below 60 cm^-1 counted as 60): 476.8 J/(mol K)
Rotational constants (GHz): 1.728, 0.190, 0.171